**Reaction enthalpies from bond strengths, computed (isolated molecules, 298.15 K, bond dissociation enthalpies in kJ/mol, from a machine-learned potential, ±2 kJ/mol)**

COCCC(F)OC(F)(F)F + hydrogen, [H][H] -> FCOC(F)(F)F + CCOC: ΔH -10.6 kJ/mol
  broken: C-C in COCCC(F)OC(F)(F)F 411.3, H-H in hydrogen, [H][H] 435.4
  formed: C-H in FCOC(F)(F)F 428.4, C-H in CCOC 428.9